## Calculated enthalpies of isomers of C13H16N4O5 (isolated molecules, 298.15 K, from a machine-learned potential, ±0.014 eV)

| isomer | enthalpy above the lowest of these (eV) |
| --- | --- |
| CC(=O)N[C@H](C)c1nc(Oc2cc([C@H](O)CO)ccn2)no1 | 0.000 |
| CC(=O)N[C@H](C)c1nc(Oc2cc([C@@H](O)CO)ccn2)no1 | 0.160 |